# Calculated bonds broken and formed (gas phase, 298.15 K, bond dissociation enthalpies in kJ/mol, from a machine-learned potential, ±3 kJ/mol)

CC(=O)Oc1ccc(C(C)=O)nc1 + bromine (BrBr) -> CC(=O)Br + CC(=O)Oc1ccc(Br)nc1: ΔH -24.5 kJ/mol
  broken: C-C in CC(=O)Oc1ccc(C(C)=O)nc1 397.0, Br-Br in bromine (BrBr) 192.5
  formed: C-Br in CC(=O)Br 290.0, C-Br in CC(=O)Oc1ccc(Br)nc1 324.0